# Reaction energies, calculated (isolated molecules, 298.15 K, ±2 kJ/mol)

reaction,type,heat of reaction (kJ/mol)
NCCCC(O)CO -> NCCC=CCO + O,loss of water,57
SCCC(Br)CBr + N -> NCC(Br)CCS + Br,exchange of bromine for amino,18
C#CC(CN)CN + ClCl -> C#CC(Cl)(CN)CN + Cl,chlorination of a saturated carbon,-126
C#CCC(C)CN + C -> C#CCCC + CCN,exchange of groups with methane,20
C#CCC(F)CN + C -> C#C + CCC(F)CN,exchange of groups with methane,28
C=C(C)C(C)CN + ClCl -> C=C(C)C(C)C(N)Cl + Cl,chlorination of a saturated carbon,-147